## Conformers (calculated, gas phase, atoms numbered as in the SMILES, hydrogens last, machine-learned potential, ±0.1 kcal/mol)

### CC(=O)C[C@@H]1CC[C@H](C(C)(C)C)C1=O

| conformer | shape | ΔE (kcal/mol) |
| --- | --- | --- |
| 1 | C1-C2-C4-C5 174°; C2-C4-C5-C6 -74°; C7-C8-C9-C10 168° | 0.00 |
| 2 | C1-C2-C4-C5 172°; C2-C4-C5-C6 -74°; C7-C8-C9-C10 -71° | 0.02 |
| 3 | C1-C2-C4-C5 178°; C2-C4-C5-C6 -73°; C7-C8-C9-C10 63° | 0.38 |
| 4 | C1-C2-C4-C5 -138°; C2-C4-C5-C6 -170°; C7-C8-C9-C10 178° | 0.68 |
| 5 | C1-C2-C4-C5 122°; C2-C4-C5-C6 66°; C7-C8-C9-C10 50° | 1.15 |

### C=Cc1ccncc1O

| conformer | shape | ΔE (kcal/mol) |
| --- | --- | --- |
| 1 | C1-C2-C3-C4 18°; C7-C8-O9-H16 2° | 0.00 |
| 2 | C1-C2-C3-C4 180°; C7-C8-O9-H16 0° | 0.22 |
| 3 | C1-C2-C3-C4 141°; C7-C8-O9-H16 171° | 0.43 |

16
C=Cc1ccncc1O conformer 1, 0.00 kcal/mol
C -0.9286 1.9641 1.6489
C 0.0451 1.1105 1.3197
C 0.0137 0.2124 0.1603
C -0.8504 0.3764 -0.9228
C -0.8222 -0.5174 -1.9814
N 0.0109 -1.5612 -2.0391
C 0.8442 -1.7223 -1.0152
C 0.8864 -0.8754 0.0886
O 1.7549 -1.0790 1.1194
H -0.8326 2.5986 2.5169
H -1.8430 2.0431 1.0776
H 0.9247 1.0420 1.9445
H -1.5338 1.2129 -0.9483
H -1.4896 -0.3909 -2.8229
H 1.5209 -2.5699 -1.0663
H 2.2993 -1.8441 0.9200

16
C=Cc1ccncc1O conformer 2, 0.22 kcal/mol
C 1.0053 1.5748 1.9014
C 0.0893 0.6330 1.6455
C -0.1887 -0.0474 0.3794
C -1.1995 -1.0122 0.3454
C -1.5029 -1.6895 -0.8244
N -0.8638 -1.4718 -1.9764
C 0.1004 -0.5557 -1.9598
C 0.4739 0.1725 -0.8339
O 1.4751 1.0933 -0.9001
H 1.6734 1.9558 1.1483
H 1.0841 1.9761 2.9012
H -0.5453 0.3054 2.4612
H -1.7498 -1.2299 1.2507
H -2.2859 -2.4350 -0.8421
H 0.6193 -0.3792 -2.8977
H 1.8151 1.1098 -1.7985

16
C=Cc1ccncc1O conformer 3, 0.43 kcal/mol
C -2.2506 0.9123 0.7890
C -1.4585 -0.1659 0.7994
C -0.1024 -0.2426 0.2348
C 0.8952 -0.9598 0.8997
C 2.1753 -1.0171 0.3775
N 2.5210 -0.4259 -0.7724
C 1.5716 0.2305 -1.4299
C 0.2577 0.3512 -0.9767
O -0.6074 1.0343 -1.7704
H -3.2292 0.8789 1.2439
H -1.9289 1.8595 0.3764
H -1.8120 -1.0663 1.2883
H 0.6655 -1.4559 1.8330
H 2.9573 -1.5564 0.8938
H 1.8418 0.6946 -2.3695
H -1.4964 0.9287 -1.4168